Calculated bond dissociation enthalpy by substituent (isolated molecules, 298.15 K, machine-learned potential, ±2 kJ/mol):

substituent	molecule	product	bond dissociation enthalpy (kJ/mol)
4-cyanophenyl	CN(C)CCc1ccc(C#N)cc1	CN(C)C[CH]c1ccc(C#N)cc1 + [H]	364.0
4-methoxyphenyl	COc1ccc(CCN(C)C)cc1	COc1ccc([CH]CN(C)C)cc1 + [H]	365.4
phenyl	CN(C)CCc1ccccc1	CN(C)C[CH]c1ccccc1 + [H]	368.1
dimethylamino	CN(C)CCN(C)C	CN(C)[CH]CN(C)C + [H]	376.3
hydroxy	CN(C)CCO	CN(C)C[CH]O + [H]	390.7
carboxymethyl	CN(C)CCCC(=O)O	CN(C)C[CH]CC(=O)O + [H]	408.7
chloromethyl	CN(C)CCCCl	CN(C)C[CH]CCl + [H]	410.1
isopropyl	CC(C)CCN(C)C	CC(C)[CH]CN(C)C + [H]	413.2
dimethylphosphoryl	CN(C)CCP(C)(C)=O	CN(C)C[CH]P(C)(C)=O + [H]	414.5
allyl	C=CCCCN(C)C	C=CC[CH]CN(C)C + [H]	414.9
propargyl	C#CCCCN(C)C	C#CC[CH]CN(C)C + [H]	416.7
aminomethyl	CN(C)CCCN	CN(C)C[CH]CN + [H]	418.4
H	CCN(C)C	[CH2]CN(C)C + [H]	423.0